A molecule relaxed and distorted, calculated positions (bohr). Atoms in the order of the SMILES, hydrogens last

## CSCC(=O)N(C)CC(=O)O

Relaxed:
{"atoms": ["C", "S", "C", "C", "O", "N", "C", "C", "C", "O", "O", "H", "H", "H", "H", "H", "H", "H", "H", "H", "H", "H"],
 "positions": [[-4.513, -2.461, 1.353], [-2.771, -3.991, -1.14], [0.328, -4.091, 0.305], [1.217, -1.506, 1.139], [1.119, -0.914, 3.368], [2.124, 0.132, -0.64], [1.788, -0.173, -3.346], [2.627, 2.654, 0.24], [0.238, 4.203, 0.518], [-1.859, 3.503, 0.002], [0.766, 6.522, 1.411], [-6.485, -2.501, 0.774], [-3.905, -0.515, 1.586], [-4.297, -3.492, 3.117], [0.275, -5.266, 1.988], [1.58, -4.952, -1.079], [3.36, 0.745, -4.309], [1.794, -2.156, -3.857], [0.012, 0.657, -3.976], [3.876, 3.614, -1.085], [3.548, 2.588, 2.075], [-0.826, 7.401, 1.555]]}

0.2269 hartree higher:
{"atoms": ["C", "S", "C", "C", "O", "N", "C", "C", "C", "O", "O", "H", "H", "H", "H", "H", "H", "H", "H", "H", "H", "H"],
 "positions": [[-4.629, -2.3, 1.196], [-2.779, -4.286, -1.065], [0.241, -4.267, 0.477], [1.41, -1.359, 1.108], [1.334, -0.976, 3.706], [2.296, 0.176, -0.423], [1.627, -0.2, -3.196], [2.665, 2.804, 0.24], [0.381, 3.88, 0.727], [-1.832, 3.097, 0.27], [0.801, 6.495, 1.375], [-6.47, -2.62, 0.54], [-3.805, -0.259, 1.554], [-4.316, -3.624, 3.29], [0.404, -5.098, 2.079], [1.701, -5.196, -1.024], [3.329, 1.078, -4.411], [1.747, -2.244, -3.479], [-0.062, 0.828, -3.757], [3.482, 3.702, -0.932], [3.679, 2.519, 1.997], [-0.913, 7.746, 1.609]]}